**Bond lengths and angles (calculated, gas phase, atoms numbered as in the SMILES, hydrogens last)**

NCCOC(F)(F)F

bond	length (Å)
N1-C2	1.457
C2-C3	1.505
C3-O4	1.443
O4-C5	1.335
C5-F6	1.339
C5-F7	1.321
C5-F8	1.338
N1-H9	1.012
N1-H10	1.010
C2-H11	1.095
C2-H12	1.090
C3-H13	1.089
C3-H14	1.089

angle	value (degrees)
N1-C2-C3	109.7
C2-C3-O4	106.2
C3-O4-C5	115.3
O4-C5-F6	112.5
O4-C5-F7	108.5
O4-C5-F8	112.8
F6-C5-F7	108.2
F6-C5-F8	106.5
F7-C5-F8	108.2

O=C(O)[C@H]1CCc2cc3c(/C=C\c4ncc[nH]4)cnnc3cc21

bond	length (Å)
O1=C2	1.201
C2-O3	1.349
C2-C4	1.508
C4-C5	1.534
C5-C6	1.536
C6-C7	1.504
C7:C8	1.367
C8:C9	1.419
C9:C10	1.414
C10-C11	1.473
C11=C12	1.343
C12-C13	1.450
C13:N14	1.323
N14:C15	1.369
C15:C16	1.369
C16:N17	1.369
C10:C18	1.379
C18:N19	1.356
N19:N20	1.302
N20:C21	1.363
C21:C22	1.420
C22:C23	1.365
C23-C4	1.518
C23:C7	1.423
C21:C9	1.416
N17:C13	1.364
O3-H24	0.966
C4-H25	1.093
C5-H26	1.087
C5-H27	1.089
C6-H28	1.088
C6-H29	1.093
C8-H30	1.082
C11-H31	1.084
C12-H32	1.081
C15-H33	1.075
C16-H34	1.074
N17-H35	1.004
C18-H36	1.082
C22-H37	1.081

angle	value (degrees)
O1-C2-O3	122.8
O1-C2-C4	125.9
O3-C2-C4	111.2
C2-C4-C5	113.4
C2-C4-C23	112.5
C5-C4-C23	103.1
C4-C5-C6	104.9
C5-C6-C7	103.1
C6-C7-C8	129.1
C6-C7-C23	109.9
C8-C7-C23	121.0
C7-C8-C9	119.0
C8-C9-C10	124.0
C8-C9-C21	119.7

CC(=O)N[C@H](c1nnc(N)o1)[C@]1(Cl)CC[C@H](OCC(C)(C)C)C1

bond	length (Å)
C1-C2	1.507
C2=O3	1.219
C2-N4	1.363
N4-C5	1.446
C5-C6	1.493
C6:N7	1.283
N7:N8	1.406
N8:C9	1.291
C9-N10	1.364
C9:O11	1.351
C5-C12	1.544
C12-Cl13	1.814
C12-C14	1.532
C14-C15	1.525
C15-C16	1.529
C16-O17	1.420
O17-C18	1.412
C18-C19	1.523
C19-C20	1.526
C19-C21	1.526
C19-C22	1.527
C16-C23	1.528
O11:C6	1.363
C23-C12	1.545
C1-H24	1.088
C1-H25	1.087
C1-H26	1.088
N4-H27	1.006
C5-H28	1.090
N10-H29	1.006
N10-H30	1.006
C14-H31	1.086
C14-H32	1.091
C15-H33	1.088
C15-H34	1.092
C16-H35	1.094
C18-H36	1.097
C18-H37	1.099
C20-H38	1.089
C20-H39	1.091
C20-H40	1.091
C21-H41	1.091
C21-H42	1.090
C21-H43	1.091
C22-H44	1.092
C22-H45	1.091
C22-H46	1.089
C23-H47	1.088
C23-H48	1.087

angle	value (degrees)
C1-C2-O3	122.3
C1-C2-N4	115.3
O3-C2-N4	122.3
C2-N4-C5	121.8
N4-C5-C6	107.8
N4-C5-C12	110.9
C6-C5-C12	112.3
C5-C6-N7	126.8
C5-C6-O11	120.4
N7-C6-O11	112.8
C6-N7-N8	106.7
N7-N8-C9	104.8
N8-C9-N10	128.6
N8-C9-O11	114.1

CC(=O)N[C@H](c1nnc(N)o1)[C@@]1(Cl)CC[C@H](OCC(C)(C)C)C1

bond	length (Å)
C1-C2	1.507
C2=O3	1.217
C2-N4	1.368
N4-C5	1.449
C5-C6	1.493
C6:N7	1.284
N7:N8	1.405
N8:C9	1.292
C9-N10	1.362
C9:O11	1.351
C5-C12	1.547
C12-Cl13	1.804
C12-C14	1.545
C14-C15	1.530
C15-C16	1.520
C16-O17	1.415
O17-C18	1.412
C18-C19	1.523
C19-C20	1.526
C19-C21	1.526
C19-C22	1.526
C16-C23	1.529
O11:C6	1.362
C23-C12	1.541
C1-H24	1.088
C1-H25	1.089
C1-H26	1.086
N4-H27	1.007
C5-H28	1.090
N10-H29	1.005
N10-H30	1.005
C14-H31	1.087
C14-H32	1.088
C15-H33	1.088
C15-H34	1.091
C16-H35	1.095
C18-H36	1.097
C18-H37	1.099
C20-H38	1.091
C20-H39	1.091
C20-H40	1.088
C21-H41	1.092
C21-H42	1.088
C21-H43	1.091
C22-H44	1.090
C22-H45	1.091
C22-H46	1.091
C23-H47	1.087
C23-H48	1.092

angle	value (degrees)
C1-C2-O3	122.4
C1-C2-N4	115.0
O3-C2-N4	122.5
C2-N4-C5	121.2
N4-C5-C6	107.3
N4-C5-C12	110.6
C6-C5-C12	112.8
C5-C6-N7	126.5
C5-C6-O11	120.8
N7-C6-O11	112.7
C6-N7-N8	106.8
N7-N8-C9	104.7
N8-C9-N10	128.6
N8-C9-O11	114.1

CC(=O)N[C@H](c1nnc(N)o1)[C@@]1(Cl)CC[C@@H](OCC(C)(C)C)C1

bond	length (Å)
C1-C2	1.507
C2=O3	1.218
C2-N4	1.363
N4-C5	1.445
C5-C6	1.493
C6:N7	1.284
N7:N8	1.405
N8:C9	1.291
C9-N10	1.364
C9:O11	1.351
C5-C12	1.544
C12-Cl13	1.815
C12-C14	1.530
C14-C15	1.523
C15-C16	1.529
C16-O17	1.421
O17-C18	1.413
C18-C19	1.524
C19-C20	1.526
C19-C21	1.526
C19-C22	1.526
C16-C23	1.530
O11:C6	1.363
C23-C12	1.544
C1-H24	1.088
C1-H25	1.089
C1-H26	1.086
N4-H27	1.006
C5-H28	1.090
N10-H29	1.006
N10-H30	1.006
C14-H31	1.087
C14-H32	1.089
C15-H33	1.088
C15-H34	1.092
C16-H35	1.094
C18-H36	1.099
C18-H37	1.097
C20-H38	1.091
C20-H39	1.091
C20-H40	1.089
C21-H41	1.090
C21-H42	1.091
C21-H43	1.091
C22-H44	1.089
C22-H45	1.091
C22-H46	1.092
C23-H47	1.089
C23-H48	1.086

angle	value (degrees)
C1-C2-O3	122.5
C1-C2-N4	115.3
O3-C2-N4	122.2
C2-N4-C5	121.4
N4-C5-C6	107.8
N4-C5-C12	111.1
C6-C5-C12	112.2
C5-C6-N7	126.8
C5-C6-O11	120.4
N7-C6-O11	112.8
C6-N7-N8	106.7
N7-N8-C9	104.8
N8-C9-N10	128.6
N8-C9-O11	114.1

COCC(C)(C)[C@H]1C[C@H]2CCC[C@H](N(C)C)[C@]21N

bond	length (Å)
C1-O2	1.408
O2-C3	1.419
C3-C4	1.524
C4-C5	1.526
C4-C6	1.532
C4-C7	1.533
C7-C8	1.542
C8-C9	1.540
C9-C10	1.520
C10-C11	1.524
C11-C12	1.537
C12-C13	1.542
C13-N14	1.470
N14-C15	1.456
N14-C16	1.453
C13-C17	1.536
C17-N18	1.463
C17-C7	1.572
C17-C9	1.564
C1-H19	1.087
C1-H20	1.094
C1-H21	1.096
C3-H22	1.094
C3-H23	1.099
C5-H24	1.092
C5-H25	1.090
C5-H26	1.086
C6-H27	1.091
C6-H28	1.092
C6-H29	1.089
C7-H30	1.094
C8-H31	1.091
C8-H32	1.088
C9-H33	1.094
C10-H34	1.091
C10-H35	1.094
C11-H36	1.090
C11-H37	1.092
C12-H38	1.092
C12-H39	1.089
C13-H40	1.094
C15-H41	1.084
C15-H42	1.099
C15-H43	1.092
C16-H44	1.100
C16-H45	1.090
C16-H46	1.091
N18-H47	1.014
N18-H48	1.015

angle	value (degrees)
C1-O2-C3	111.0
O2-C3-C4	110.4
C3-C4-C5	107.3
C3-C4-C6	109.3
C3-C4-C7	110.7
C5-C4-C6	108.6
C5-C4-C7	113.7
C6-C4-C7	107.2
C4-C7-C8	121.1
C4-C7-C17	128.7
C8-C7-C17	88.9
C7-C8-C9	88.3
C8-C9-C10	120.6
C8-C9-C17	89.3